Enthalpies of homolysis (calculated, isolated molecules, 298.15 K, some bonds left out, machine-learned potential, ±0.02 eV)

**COC(=O)c1cccs1**

bond: radicals formed, enthalpy of homolysis (eV)
C-O: [CH3] + [O]C(=O)c1cccs1, 3.841
C-H: [CH2]OC(=O)c1cccs1 + [H], 4.304
C-O: C[O] + O=[C]c1cccs1, 4.304
C-C: CO[C]=O + [c]1cccs1, 4.885
C-H: COC(=O)c1c[c]cs1 + [H], 5.027
C-H: COC(=O)c1[c]ccs1 + [H], 5.065
C-H: COC(=O)c1cc[c]s1 + [H], 5.090

**NC(=O)c1ccncc1[N+](=O)[O-]**

C-N: NC(=O)c1[c]cncc1 + O=[N+][O-], 2.811
C-C: N[C]=O + O=[N+]([O-])c1[c]ccnc1, 4.201
C-H: NC(=O)c1c[c]ncc1[N+](=O)[O-] + [H], 4.702
C-H: NC(=O)c1ccn[c]c1[N+](=O)[O-] + [H], 4.724
N-H: [NH]C(=O)c1ccncc1[N+](=O)[O-] + [H], 4.835
C-H: NC(=O)c1[c]cncc1[N+](=O)[O-] + [H], 4.951

**O=C(O)CC1NC(=O)NC1=O**

C-C: [CH2]C(=O)O + O=C1[CH]NC(=O)N1, 3.201
C-H: O=C(O)C[C]1NC(=O)NC1=O + [H], 3.636
C-C: O=[C]O + [CH2]C1NC(=O)NC1=O, 4.128
C-H: O=C(O)[CH]C1NC(=O)NC1=O + [H], 4.227
N-H: O=C(O)CC1[N]C(=O)NC1=O + [H], 4.688
C-O: O=[C]CC1NC(=O)NC1=O + [OH], 4.805
O-H: [O]C(=O)CC1NC(=O)NC1=O + [H], 4.852
N-H: O=C(O)CC1NC(=O)[N]C1=O + [H], 5.213

**NCc1cccc(C(F)F)c1**

C-N: [NH2] + [CH2]c1cccc(C(F)F)c1, 3.181
C-H: N[CH]c1cccc(C(F)F)c1 + [H], 3.462
C-H: NCc1cccc([C](F)F)c1 + [H], 4.062
C-C: [CH2]N + FC(F)c1c[c]ccc1, 4.148
N-H: [NH]Cc1cccc(C(F)F)c1 + [H], 4.341
C-C: NCc1c[c]ccc1 + F[CH]F, 4.591
C-F: NCc1cccc([CH]F)c1 + [F], 4.671
C-H: NCc1c[c]cc(C(F)F)c1 + [H], 4.888
C-H: NCc1[c]ccc(C(F)F)c1 + [H], 4.895
C-H: NCc1[c]c(C(F)F)ccc1 + [H], 4.900
C-H: NCc1cc[c]c(C(F)F)c1 + [H], 4.906

**CSC1CC1CF**

C-S: [CH3] + FCC1CC1[S], 3.094
C-S: C[S] + FCC1[CH]C1, 3.599
C-H: [CH2]SC1CC1CF + [H], 4.093
C-H: CSC1CC1[CH]F + [H], 4.259
C-H: CS[C]1CC1CF + [H], 4.318
C-C: CSC1[CH]C1 + [CH2]F, 4.384
C-H: CSC1C[C]1CF + [H], 4.639
C-H: CSC1[CH]C1CF + [H], 4.716
C-F: [CH2]C1CC1SC + [F], 4.770

**N#CC1CSCS1**

C-H: N#C[C]1CSCS1 + [H], 3.600
C-H: N#CC1CS[CH]S1 + [H], 3.799
C-H: N#CC1[CH]SCS1 + [H], 3.975
C-C: [C]#N + [CH]1CSCS1, 4.682

**O=CC(CCO)CC1CCC1**

C-C: O=C[CH]CCO + [CH2]C1CCC1, 3.390
C-C: O=C[CH]CC1CCC1 + [CH2]CO, 3.459
C-C: [CH]=O + OCC[CH]CC1CCC1, 3.596
C-H: O=C[C](CCO)CC1CCC1 + [H], 3.704
C-C: [CH2]C(C=O)CC1CCC1 + [CH2]O, 3.800
C-H: O=[C]C(CCO)CC1CCC1 + [H], 3.870
C-C: [CH2]C(C=O)CCO + [CH]1CCC1, 3.922
C-O: [CH2]CC(C=O)CC1CCC1 + [OH], 4.126
C-H: O=CC(C[CH]O)CC1CCC1 + [H], 4.148
C-H: O=CC(CCO)C[C]1CCC1 + [H], 4.241
C-H: O=CC([CH]CO)CC1CCC1 + [H], 4.259
C-H: O=CC([CH]C1CCC1)CCO + [H], 4.280
C-H: O=CC(CCO)CC1C[CH]C1 + [H], 4.342
C-H: O=CC(CCO)CC1[CH]CC1 + [H], 4.360
O-H: [O]CCC(C=O)CC1CCC1 + [H], 4.614